Relaxed molecules: calculated positions (Å); atoms in the order of the SMILES, hydrogens last

**N[C@H](CCl)C(=O)NCc1ccc(C(F)(F)F)cc1**

Bonds of each atom but hydrogen, with their lengths:
N1: C2 1.455, H19 1.014, H20 1.010
C2: N1 1.455, C3 1.522, C5 1.532, H21 1.093
C3: C2 1.522, Cl4 1.790, H22 1.083, H23 1.085
Cl4: C3 1.790
C5: C2 1.532, O6 1.222, N7 1.345
O6: C5 1.222
N7: C5 1.345, C8 1.449, H24 1.008
C8: N7 1.449, C9 1.508, H25 1.089, H26 1.088
C9: C8 1.508, C10 1.389, C18 1.399
C10: C9 1.389, C11 1.393, H27 1.083
C11: C10 1.393, C12 1.386, H28 1.079
C12: C11 1.386, C13 1.499, C17 1.394
C13: C12 1.499, F14 1.335, F15 1.341, F16 1.340
F14: C13 1.335
F15: C13 1.341
F16: C13 1.340
C17: C12 1.394, C18 1.384, H29 1.081
C18: C9 1.399, C17 1.384, H30 1.082

Angles: N1–C2–C3 115°, N1–C2–C5 112°, C3–C2–C5 109°, C2–C3–Cl4 110°, C2–C5–O6 121°, C2–C5–N7 115°, O6–C5–N7 124°, C5–N7–C8 122°, N7–C8–C9 112°, C8–C9–C10 121°, C8–C9–C18 120°, C10–C9–C18 119°, C9–C10–C11 121°, C10–C11–C12 119°, C11–C12–C13 121°, C11–C12–C17 120°, C13–C12–C17 119°, C12–C13–F14 113°, C12–C13–F15 112°, C12–C13–F16 112°, F14–C13–F15 107°, F14–C13–F16 107°, F15–C13–F16 106°, C12–C17–C18 120°, C9–C18–C17 120°

C2 [C@H]: H21, C3, C5 anticlockwise seen from N1

atom x y z
N1 2.596 -2.294 -0.860
C2 2.635 -1.197 -1.815
C3 3.636 -0.096 -1.494
Cl4 3.306 0.583 0.129
C5 1.256 -0.560 -2.016
O6 1.139 0.494 -2.623
N7 0.229 -1.258 -1.500
C8 -1.129 -0.754 -1.526
C9 -1.498 -0.038 -0.251
C10 -2.547 -0.485 0.542
C11 -2.876 0.172 1.726
C12 -2.142 1.282 2.113
C13 -2.456 2.010 3.385
F14 -3.518 1.503 4.016
F15 -1.427 1.965 4.244
F16 -2.709 3.307 3.163
C17 -1.086 1.741 1.327
C18 -0.766 1.084 0.152
H19 2.706 -1.932 0.081
H20 3.354 -2.940 -1.025
H21 2.914 -1.601 -2.792
H22 3.544 0.719 -2.202
H23 4.650 -0.481 -1.472
H24 0.473 -2.086 -0.979
H25 -1.192 -0.070 -2.371
H26 -1.811 -1.584 -1.701
H27 -3.117 -1.354 0.239
H28 -3.692 -0.179 2.338
H29 -0.522 2.610 1.636
H30 0.051 1.435 -0.465

**C=CC/C=C\C(=O)C[SiH3]**

Bonds of each atom but hydrogen, with their lengths:
C1: C2 1.331, H10 1.084, H11 1.080
C2: C1 1.331, C3 1.502, H12 1.083
C3: C2 1.502, C4 1.501, H13 1.091, H14 1.088
C4: C3 1.501, C5 1.341, H15 1.085
C5: C4 1.341, C6 1.483, H16 1.083
C6: C5 1.483, O7 1.218, C8 1.503
O7: C6 1.218
C8: C6 1.503, Si9 1.884, H17 1.090, H18 1.092
Si9: C8 1.884, H19 1.476, H20 1.474, H21 1.473

Angles: C1–C2–C3 124°, C2–C3–C4 110°, C3–C4–C5 127°, C4–C5–C6 125°, C5–C6–O7 123°, C5–C6–C8 116°, O7–C6–C8 121°, C6–C8–Si9 111°

C4=C5 Z: C3 and C6 on the same side

atom x y z
C1 2.025 -3.284 -0.408
C2 1.515 -2.059 -0.516
C3 1.964 -0.885 0.307
C4 0.868 -0.456 1.239
C5 -0.101 0.439 0.998
C6 -0.257 1.204 -0.263
O7 0.311 0.896 -1.296
C8 -1.206 2.368 -0.213
Si9 -2.984 1.813 -0.493
H10 2.822 -3.502 0.293
H11 1.666 -4.098 -1.020
H12 0.720 -1.855 -1.222
H13 2.839 -1.169 0.894
H14 2.230 -0.065 -0.356
H15 0.856 -0.947 2.206
H16 -0.820 0.651 1.779
H17 -0.942 3.070 -1.004
H18 -1.156 2.873 0.754
H19 -3.381 0.865 0.567
H20 -3.872 2.989 -0.443
H21 -3.098 1.154 -1.805

**O=C(NCl)NCl**

Bonds of each atom but hydrogen, with their lengths:
O1: C2 1.204
C2: O1 1.204, N3 1.376, N5 1.406
N3: C2 1.376, Cl4 1.689, H7 1.007
Cl4: N3 1.689
N5: C2 1.406, Cl6 1.717, H8 1.010
Cl6: N5 1.717

Angles: O1–C2–N3 126°, O1–C2–N5 120°, N3–C2–N5 114°, C2–N3–Cl4 117°, C2–N5–Cl6 119°

atom x y z
O1 1.693 0.369 -0.392
C2 0.578 0.104 -0.024
N3 -0.049 -1.111 -0.180
Cl4 0.647 -2.185 -1.282
N5 -0.136 1.022 0.767
Cl6 -1.852 0.972 0.742
H7 -1.056 -1.133 -0.193
H8 0.176 1.961 0.564

**C[S@](=O)[C@@H](CC=O)CC(=O)O**

Bonds of each atom but hydrogen, with their lengths:
C1: S2 1.792, H12 1.088, H13 1.087, H14 1.086
S2: C1 1.792, O3 1.487, C4 1.825
O3: S2 1.487
C4: S2 1.825, C5 1.521, C8 1.522, H15 1.092
C5: C4 1.521, C6 1.502, H16 1.097, H17 1.092
C6: C5 1.502, O7 1.207, H18 1.103
O7: C6 1.207
C8: C4 1.522, C9 1.503, H19 1.092, H20 1.092
C9: C8 1.503, O10 1.204, O11 1.346
O10: C9 1.204
O11: C9 1.346, H21 0.965

Angles: C1–S2–O3 106°, C1–S2–C4 99°, O3–S2–C4 106°, S2–C4–C5 112°, S2–C4–C8 105°, C5–C4–C8 113°, C4–C5–C6 114°, C5–C6–O7 125°, C4–C8–C9 112°, C8–C9–O10 126°, C8–C9–O11 111°, O10–C9–O11 123°

C4 [C@@H]: H15, C5, C8 clockwise seen from S2

atom x y z
C1 2.002 0.904 1.723
S2 0.851 1.712 0.613
O3 -0.249 2.245 1.460
C4 0.179 0.232 -0.217
C5 -0.536 -0.683 0.765
C6 0.265 -1.884 1.181
O7 1.426 -2.065 0.904
C8 -0.745 0.766 -1.302
C9 -1.221 -0.319 -2.227
O10 -0.943 -1.488 -2.145
O11 -2.016 0.175 -3.194
H12 2.515 1.703 2.254
H13 1.451 0.289 2.430
H14 2.705 0.303 1.153
H15 1.033 -0.282 -0.663
H16 -0.829 -0.126 1.663
H17 -1.468 -1.062 0.340
H18 -0.286 -2.625 1.784
H19 -0.243 1.521 -1.911
H20 -1.615 1.259 -0.864
H21 -2.275 -0.573 -3.746